One bond to hydrogen stretched or pressed: computed positions (Å) and forces (eV/Å, ±0.009); atoms in the order of the SMILES, hydrogens last

molecule,bond,relaxed length (Å),length (Å),"force on H, away from its neighbour (eV/Å)",energy above the relaxed shape (eV)
C=C[C@H](C[C@@H](C=C)[Si](C)(C)C)C(F)(F)F,C4–H21,1.091,1.419,-4.389,0.973
OC/N=C/C(F)F,C5–H12,1.086,1.413,-4.563,1.006
COCCP(C)C,C7–H20,1.087,1.413,-4.635,1.016
O=C(CO)/N=C/[C@H]1CO1,C8–H16,1.081,1.406,-4.642,1.027

C=C[C@H](C[C@@H](C=C)[Si](C)(C)C)C(F)(F)F

34
positions, forces
C -3.400 0.843 -0.599 0.000 -0.014 0.033
C -2.532 0.187 -1.366 0.075 0.023 -0.022
C -1.799 -1.044 -0.920 0.161 -0.271 0.108
C -0.288 -0.791 -0.801 1.579 -2.899 0.727
C 0.049 0.200 0.321 0.108 -0.344 0.014
C -0.388 -0.317 1.654 0.014 -0.019 0.032
C -1.076 0.373 2.565 -0.026 0.027 0.027
Si 1.898 0.620 0.362 0.054 -0.059 0.011
C 2.874 -0.895 0.860 0.005 -0.005 -0.009
C 2.435 1.188 -1.337 -0.007 -0.006 0.004
C 2.164 1.990 1.600 -0.005 -0.006 -0.015
C -2.066 -2.190 -1.869 0.025 -0.108 -0.025
F -1.614 -1.933 -3.107 -0.001 0.020 0.005
F -3.371 -2.458 -1.977 0.013 0.020 0.015
F -1.468 -3.318 -1.462 -0.094 -0.014 -0.038
H -3.636 0.497 0.398 0.001 0.004 -0.006
H -3.891 1.739 -0.948 -0.003 -0.001 -0.014
H -2.300 0.551 -2.361 0.003 0.005 -0.011
H -2.190 -1.362 0.049 0.003 0.005 -0.005
H 0.081 -0.419 -1.759 0.139 -0.249 0.039
H 0.367 -2.026 -0.555 -2.002 3.828 -0.777
H -0.471 1.146 0.129 -0.034 -0.016 -0.065
H -0.089 -1.337 1.889 0.006 0.018 -0.030
H -1.327 -0.056 3.525 0.005 0.006 -0.021
H -1.399 1.388 2.371 -0.001 -0.003 0.008
H 2.585 -1.247 1.851 0.002 0.005 -0.006
H 3.941 -0.668 0.888 0.006 0.008 0.006
H 2.731 -1.716 0.155 -0.003 0.024 0.017
H 1.815 2.013 -1.691 0.001 0.006 -0.009
H 2.380 0.385 -2.072 -0.004 0.005 0.009
H 3.468 1.539 -1.308 -0.006 -0.001 -0.003
H 1.820 1.693 2.591 -0.006 0.002 0.005
H 3.222 2.247 1.673 -0.002 0.002 -0.006
H 1.621 2.891 1.312 0.001 0.007 0.006

OC/N=C/C(F)F

12
positions, forces
O 2.000 0.306 -0.564 -0.018 0.012 0.010
C 1.290 -0.916 -0.556 0.011 0.003 -0.009
N -0.065 -0.761 -0.117 0.037 0.081 -0.001
C -0.476 0.392 0.209 -0.127 -0.460 -0.035
C -1.894 0.523 0.666 -2.177 -3.039 0.070
F -1.921 1.034 1.923 -0.089 -0.232 -0.330
F -2.547 1.409 -0.132 0.093 -0.351 0.248
H 2.904 0.130 -0.827 0.020 0.001 -0.007
H 1.248 -1.353 -1.557 0.000 0.004 0.009
H 1.758 -1.638 0.118 0.003 0.000 -0.002
H 0.127 1.297 0.183 -0.034 0.029 0.015
H -2.583 -0.710 0.650 2.281 3.952 0.032

COCCP(C)C

20
positions, forces
C -1.076 2.916 0.398 -0.008 0.018 -0.019
O -0.667 1.639 -0.029 -0.062 0.013 0.046
C -1.234 0.623 0.774 0.012 0.021 -0.017
C -0.742 -0.720 0.284 -0.001 -0.002 -0.040
P 1.090 -0.921 0.417 -0.039 0.240 0.058
C 1.177 -2.704 -0.022 0.040 -0.020 -0.074
C 1.636 -0.221 -1.188 -0.441 3.780 0.106
H -0.774 3.102 1.432 0.009 0.004 0.016
H -0.599 3.646 -0.251 -0.002 -0.008 0.003
H -2.162 3.026 0.325 -0.014 0.009 0.004
H -2.328 0.679 0.719 -0.003 -0.005 0.001
H -0.941 0.775 1.820 0.002 -0.003 0.006
H -1.072 -0.890 -0.746 0.012 0.004 0.020
H -1.189 -1.498 0.908 -0.005 -0.003 0.006
H 0.769 -3.307 0.789 0.000 0.036 -0.004
H 2.219 -2.992 -0.160 -0.012 0.001 0.001
H 0.629 -2.924 -0.940 -0.006 -0.011 -0.002
H 1.068 -0.639 -2.022 -0.053 0.278 -0.026
H 2.693 -0.447 -1.331 0.011 0.252 -0.013
H 1.466 1.182 -1.172 0.558 -4.601 -0.077

O=C(CO)/N=C/[C@H]1CO1

16
positions, forces
O 1.001 -1.438 -1.382 -0.015 -0.025 -0.031
C 1.297 -0.749 -0.434 0.014 0.013 0.016
C 2.551 -0.990 0.363 0.007 -0.023 0.015
O 3.202 -2.155 -0.054 -0.017 0.001 -0.024
N 0.560 0.377 -0.017 -0.019 0.025 0.005
C -0.703 0.227 0.046 0.049 -0.025 0.000
C -1.580 1.350 0.403 0.017 0.257 -0.061
C -2.913 1.428 -0.211 -1.576 3.695 0.076
O -2.757 0.977 1.127 -0.204 0.110 -0.347
H 3.187 -0.108 0.244 0.004 0.006 0.001
H 2.284 -1.055 1.421 0.000 0.004 -0.002
H 2.731 -2.460 -0.839 0.012 0.009 0.017
H -1.189 -0.730 -0.158 -0.008 -0.023 -0.004
H -1.090 2.255 0.736 -0.006 -0.020 -0.008
H -3.214 0.668 -0.920 -0.205 0.190 -0.069
H -3.506 2.695 -0.356 1.948 -4.194 0.414